Enthalpies of isomers of C9H13NO2 (computed, isolated molecules, 298.15 K, machine-learned potential, ±0.9 kJ/mol)

| isomer | enthalpy above the lowest of these (kJ/mol) |
| --- | --- |
| CN(C)[C@@H](O)/C=C/c1ccco1 | 0 |
| CN(C)[C@@H](O)/C=C\c1ccco1 | 8 |